**Enthalpies of homolysis, calculated (isolated molecules, 298.15 K, ±2 kJ/mol)**

OC=Cc1ccc(Cl)cc1:

bond: radicals formed; enthalpy of homolysis (kJ/mol)
- C-C: [CH]=CO + Clc1cc[c]cc1; 494.2
- C-H: OC=Cc1c[c]c(Cl)cc1 + [H]; 478.2
- C-H: OC=Cc1[c]cc(Cl)cc1 + [H]; 473.6
- C-O: [OH] + [CH]=Cc1ccc(Cl)cc1; 456.7
- C-H: O[C]=Cc1ccc(Cl)cc1 + [H]; 456.4
- C-H: OC=[C]c1ccc(Cl)cc1 + [H]; 441.5
- C-Cl: OC=Cc1cc[c]cc1 + [Cl]; 406.1
- O-H: [O]C=Cc1ccc(Cl)cc1 + [H]; 321.6

COc1cscc1C(C)(C)C:

- C-H: COc1[c]scc1C(C)(C)C + [H]; 493.3
- C-H: COc1cs[c]c1C(C)(C)C + [H]; 488.6
- C-C: COc1[c]csc1 + C[C](C)C; 433.7
- C-H: [CH2]C(C)(C)c1cscc1OC + [H]; 430.0
- C-O: C[O] + CC(C)(C)c1[c]csc1; 426.0
- C-H: [CH2]Oc1cscc1C(C)(C)C + [H]; 410.0
- C-C: COc1cscc1[C](C)C + [CH3]; 326.4
- C-O: [CH3] + CC(C)(C)c1cscc1[O]; 248.4

CC(=O)OC(CCC#N)c1ccc(C)cc1:

- C-C: [CH2]CC(OC(C)=O)c1ccc(C)cc1 + [C]#N; 509.5
- C-H: CC(=O)OC(CCC#N)c1c[c]c(C)cc1 + [H]; 471.3
- C-H: CC(=O)OC(CCC#N)c1[c]cc(C)cc1 + [H]; 470.3
- C-C: CC(=O)OC(CCC#N)c1cc[c]cc1 + [CH3]; 433.9
- C-C: CC(=O)O[CH]CCC#N + Cc1cc[c]cc1; 431.1
- C-H: CC(=O)OC([CH]CC#N)c1ccc(C)cc1 + [H]; 424.1
- C-O: C[C]=O + Cc1ccc(C([O])CCC#N)cc1; 422.9
- C-H: [CH2]C(=O)OC(CCC#N)c1ccc(C)cc1 + [H]; 414.6
- C-C: [CH3] + Cc1ccc(C(CCC#N)O[C]=O)cc1; 395.0
- C-H: CC(=O)OC(C[CH]C#N)c1ccc(C)cc1 + [H]; 389.2
- C-H: [CH2]c1ccc(C(CCC#N)OC(C)=O)cc1 + [H]; 374.9
- C-H: CC(=O)O[C](CCC#N)c1ccc(C)cc1 + [H]; 372.9
- C-C: [CH2]C(OC(C)=O)c1ccc(C)cc1 + [CH2]C#N; 357.9
- C-C: CC(=O)O[CH]c1ccc(C)cc1 + [CH2]CC#N; 332.2
- C-O: CC([O])=O + Cc1ccc([CH]CCC#N)cc1; 329.0

C=Cc1cccc(Cl)n1:

- C-H: C=Cc1cc[c]c(Cl)n1 + [H]; 481.0
- C-H: C=Cc1[c]ccc(Cl)n1 + [H]; 477.1
- C-C: [CH]=C + Clc1ccc[c]n1; 476.2
- C-H: C=Cc1c[c]cc(Cl)n1 + [H]; 471.0
- C-H: [CH]=Cc1cccc(Cl)n1 + [H]; 467.4
- C-H: C=[C]c1cccc(Cl)n1 + [H]; 444.5
- C-Cl: C=Cc1ccc[c]n1 + [Cl]; 387.7

COCSCSC:

- C-H: [CH2]OCSCSC + [H]; 407.0
- C-H: [CH2]SCSCOC + [H]; 390.7
- C-H: CO[CH]SCSC + [H]; 385.6
- C-H: COCS[CH]SC + [H]; 375.5
- C-O: [CH3] + CSCSC[O]; 341.2
- C-O: C[O] + [CH2]SCSC; 328.2
- C-S: COCSC[S] + [CH3]; 303.7
- C-S: [CH2]OC + CSC[S]; 296.0
- C-S: COC[S] + [CH2]SC; 276.3
- C-S: [CH2]SCOC + C[S]; 275.1

CC(=O)NCOC(=O)NCOC(C)=O:

- N-H: CC(=O)NCOC(=O)[N]COC(C)=O + [H]; 478.3
- N-H: CC(=O)[N]COC(=O)NCOC(C)=O + [H]; 463.1
- C-N: CC(=O)NCO[C]=O + CC(=O)OC[NH]; 440.4
- C-O: CC(=O)NC[O] + CC(=O)OCN[C]=O; 426.0
- C-O: CC(=O)NCOC(=O)NC[O] + C[C]=O; 421.9
- C-N: CC(=O)NCOC([NH])=O + [CH2]OC(C)=O; 421.4
- C-H: CC(=O)NCOC(=O)N[CH]OC(C)=O + [H]; 417.2
- C-N: CC([NH])=O + [CH2]OC(=O)NCOC(C)=O; 416.6
- C-N: C[C]=O + CC(=O)OCNC(=O)OC[NH]; 412.5
- C-H: [CH2]C(=O)OCNC(=O)OCNC(C)=O + [H]; 412.2
- C-H: CC(=O)N[CH]OC(=O)NCOC(C)=O + [H]; 412.0
- C-H: [CH2]C(=O)NCOC(=O)NCOC(C)=O + [H]; 411.5
- C-C: CC(=O)NCOC(=O)NCO[C]=O + [CH3]; 398.5
- C-C: [CH3] + CC(=O)OCNC(=O)OCN[C]=O; 373.0
- C-O: [CH2]NC(C)=O + CC(=O)OCNC([O])=O; 367.4
- C-O: [CH2]NC(=O)OCNC(C)=O + CC([O])=O; 362.2

N#Cc1ccc(-c2cc(C3CC3)n[nH]2)cc1:

- C-C: [C]#N + [c]1ccc(-c2cc(C3CC3)n[nH]2)cc1; 559.6
- C-C: N#Cc1cc[c]cc1 + [c]1cc(C2CC2)n[nH]1; 525.9
- C-H: N#Cc1ccc(-c2[c]c(C3CC3)n[nH]2)cc1 + [H]; 502.6
- C-C: N#Cc1ccc(-c2c[c]n[nH]2)cc1 + [CH]1CC1; 498.8
- C-H: N#Cc1[c]cc(-c2cc(C3CC3)n[nH]2)cc1 + [H]; 479.2
- C-H: N#Cc1c[c]c(-c2cc(C3CC3)n[nH]2)cc1 + [H]; 476.2
- C-H: N#Cc1ccc(-c2cc(C3[CH]C3)n[nH]2)cc1 + [H]; 458.2
- C-H: N#Cc1ccc(-c2cc([C]3CC3)n[nH]2)cc1 + [H]; 424.3
- N-H: N#Cc1ccc(C2=CC(C3CC3)=N[N]2)cc1 + [H]; 403.2

CC(C)c1ccc(Br)s1:

- C-H: CC(C)c1c[c]c(Br)s1 + [H]; 487.9
- C-H: CC(C)c1[c]cc(Br)s1 + [H]; 481.4
- C-C: C[CH]C + Brc1cc[c]s1; 445.7
- C-H: [CH2]C(C)c1ccc(Br)s1 + [H]; 426.5
- C-Br: CC(C)c1cc[c]s1 + [Br]; 350.3
- C-H: C[C](C)c1ccc(Br)s1 + [H]; 344.7
- C-C: [CH3] + C[CH]c1ccc(Br)s1; 307.1